## Calculated reaction enthalpies from bond strengths (gas phase, 298.15 K, bond dissociation enthalpies in kcal/mol, ±0.5 kcal/mol)

C1=C(C2CO2)C1 + CCl -> CC1=CC1 + ClC1CO1: ΔH -1.0 kcal/mol
  broken: C-C in C1=C(C2CO2)C1 106.7, C-Cl in CCl 83.6
  formed: C-C in CC1=CC1 102.1, C-Cl in ClC1CO1 89.2

CSc1cccc(C(=O)OCC=O)c1 + O -> CSc1cccc(C(=O)OCO)c1 + C=O: ΔH 10.5 kcal/mol
  broken: C-C in CSc1cccc(C(=O)OCC=O)c1 80.4, O-H in O 118.6
  formed: C-O in CSc1cccc(C(=O)OCO)c1 100.4, C-H in C=O 88.1